Binding of pairs of molecules (computed, isolated molecules, best geometry found, against the relaxed molecules far apart, machine-learned potential, ±0.1 kcal/mol)

pair	energy gained on contact (kcal/mol)	closest contact
O=S(=O)(O)CF with Cl	6.9	O···H 2.02 Å